Computed reaction enthalpies from bond strengths (isolated molecules, 298.15 K, bond dissociation enthalpies in kcal/mol, ±0.6 kcal/mol)

COC(=O)C1CC(=O)N(N)C1 + ClCl -> COC(=O)C1CC(=O)N(N)C1Cl + Cl: ΔH -32.6 kcal/mol
  broken: C-H in COC(=O)C1CC(=O)N(N)C1 93.2, Cl-Cl in ClCl 57.8
  formed: C-Cl in COC(=O)C1CC(=O)N(N)C1Cl 80.6, H-Cl in Cl 103.0